## Isomers, calculated (isolated molecules, 298.15 K, ±1 kJ/mol)

### C4H9O5P

isomer,ΔH relative to the lowest isomer listed (kJ/mol)
CO[P@@](=O)(O)OC[C@H]1CO1,4
CO[P@@](=O)(O)OC[C@@H]1CO1,0

### C3H4ClFN2

isomer,ΔH relative to the lowest isomer listed (kJ/mol)
N#C[C@@](N)(Cl)CF,23
N#C[C@@](N)(F)CCl,0

### C8H7NO3

isomer,ΔH relative to the lowest isomer listed (kJ/mol)
O=[N+]([O-])[C@@H]1O[C@@H]1c1ccccc1,7
O=[N+]([O-])[C@@H]1O[C@H]1c1ccccc1,0

### C11H12O3

isomer,ΔH relative to the lowest isomer listed (kJ/mol)
C=C(O)CO/C=C/Oc1ccccc1,3
C=C(O)CO/C=C\Oc1ccccc1,0